Isomers (computed, gas phase, 298.15 K)

C13H15NO4S (±1.2 kJ/mol):

isomer: ΔH relative to the lowest isomer listed (kJ/mol)
- COc1c2c(cc3c1[C@@H](O)C[C@@H]3O)S[C@@H](/C=N\O)C2: 10
- COc1c2c(cc3c1[C@@H](O)C[C@@H]3O)S[C@@H](/C=N/O)C2: 8
- COc1c2c(cc3c1[C@@H](O)C[C@@H]3O)S[C@H](/C=N/O)C2: 7
- COc1c2c(cc3c1[C@@H](O)C[C@H]3O)S[C@@H](/C=N/O)C2: 0

C7H12N2O (±0.8 kJ/mol):

- NC(=O)C/N=C\CC1CC1: 8
- NC(=O)C/N=C/CC1CC1: 0

C8H7N5OS (±1 kJ/mol):

- CSc1cc(/C=N\c2ncno2)cnn1: 25
- CSc1cc(/C=N/c2ncno2)cnn1: 0

C9H10O2S2 (±2 kJ/mol):

- O=C(Cc1cccs1)SC[C@@H]1CO1: 89
- CC(=O)CC(=S)OCc1cccs1: 23
- O=C(COc1ccccc1)SCS: 0

C6H8N2O2 (±0.8 kJ/mol):

- N#C[C@@](N)(C=O)C[C@H]1CO1: 2
- N#C[C@@](N)(C=O)C[C@@H]1CO1: 0

C8H15NO2 (±0.9 kJ/mol):

- CO[C@@H]1C(=O)N[C@@H]1C(C)(C)C: 6
- CO[C@@H]1C(=O)N[C@H]1C(C)(C)C: 0

C8H16BNO5 (±1 kJ/mol):

- CCO[C@@H]1C[C@@H](B(O)OC(=O)OC)CN1: 2
- CCO[C@@H]1C[C@H](B(O)OC(=O)OC)CN1: 0

C13H13N7O3 (±1.4 kJ/mol):

- CC(=O)Nc1cnnc(C(=O)Nc2cnccc2/C=N\O)c1N: 16
- CC(=O)Nc1cnnc(C(=O)Nc2cnccc2/C=N/O)c1N: 0